Distorted molecules, calculated positions (nm), relaxed positions (nm), forces (kJ/mol/nm, ±9) and work on the way back, half of force times distance (kJ/mol). Atoms in the order of the SMILES, hydrogens last

FC(F)(F)O/C=C\OCC1CCC1

atom x y z x0 y0 z0 Fx Fy Fz work
F1 -0.1169 -0.4902 -0.0021 -0.1142 -0.4904 -0.0013 18 -77 -123 0.0
C2 -0.0913 -0.3812 -0.0743 -0.0909 -0.3804 -0.0739 -307 779 -49 0.2
F3 -0.2096 -0.3396 -0.1257 -0.2084 -0.3412 -0.1231 627 -302 251 0.9
F4 -0.0104 -0.4114 -0.1740 -0.0118 -0.4128 -0.1743 -210 -197 79 0.3
O5 -0.0306 -0.2848 -0.0022 -0.0302 -0.2841 -0.0025 -263 32 329 -0.1
C6 -0.1014 -0.2384 0.1106 -0.1014 -0.2393 0.1081 70 -3058 -1090 2.7
C7 -0.0998 -0.1128 0.1389 -0.0995 -0.1102 0.1399 78 2319 255 3.2
O8 -0.0354 -0.0200 0.0677 -0.0330 -0.0185 0.0671 679 47 -815 1.1
C9 -0.0683 0.1158 0.0931 -0.0684 0.1167 0.0961 -30 -79 1504 2.2
C10 0.0224 0.2057 0.0153 0.0211 0.2078 0.0167 -363 1184 -222 1.3
C11 0.1765 0.1947 0.0267 0.1744 0.1921 0.0290 -9 -1583 1152 3.4
C12 0.1861 0.2216 -0.1210 0.1845 0.2226 -0.1221 56 407 -1250 0.8
C13 0.0359 0.1845 -0.1375 0.0353 0.1851 -0.1356 393 -996 191 -0.2
H14 -0.1502 -0.3146 0.1708 -0.1502 -0.3136 0.1689 135 314 -131 0.3
H15 -0.1507 -0.0773 0.2239 -0.1500 -0.0769 0.2298 -558 205 1013 2.8
H16 -0.0516 0.1372 0.2022 -0.0562 0.1347 0.2035 -250 -221 -646 0.4
H17 -0.1751 0.1301 0.0720 -0.1733 0.1326 0.0698 231 200 -143 0.6
H18 -0.0079 0.3110 0.0371 -0.0083 0.3108 0.0372 95 -674 -166 0.0
H19 0.2018 0.0881 0.0499 0.2004 0.0885 0.0500 -84 798 -183 0.2
H20 0.2307 0.2585 0.0972 0.2266 0.2577 0.0983 -218 -11 -157 0.4
H21 0.2012 0.3290 -0.1396 0.2008 0.3288 -0.1403 14 -370 -78 0.1
H22 0.2567 0.1627 -0.1809 0.2562 0.1652 -0.1802 -74 276 234 0.4
H23 -0.0241 0.2460 -0.2037 -0.0270 0.2450 -0.2017 -100 -74 -31 0.2
H24 0.0240 0.0750 -0.1604 0.0233 0.0796 -0.1595 68 1079 73 2.5

Sum of the work: 23.8 kJ/mol. Energy above the relaxed shape: 23.8 kJ/mol

O=[N+]([O-])c1ccc(C[SiH2]Cl)cc1

atom x y z x0 y0 z0 Fx Fy Fz work
O1 0.2498 0.1961 0.2780 0.2537 0.1979 0.2847 -1297 2235 12094 40.0
N2 0.2618 0.1807 0.1710 0.2659 0.1770 0.1649 4099 -2265 -12775 51.6
O3 0.3740 0.2037 0.1036 0.3665 0.2010 0.0998 -3135 -464 1312 9.9
C4 0.1501 0.1143 0.0967 0.1514 0.1191 0.0940 5239 1383 -4430 12.7
C5 0.1676 0.0912 -0.0402 0.1621 0.0942 -0.0419 -2259 -744 -1499 6.4
C6 0.0484 0.0392 -0.1111 0.0532 0.0395 -0.1080 2996 1085 3197 12.3
C7 -0.0675 0.0085 -0.0429 -0.0654 0.0105 -0.0400 -1687 501 926 0.1
C8 -0.1886 -0.0514 -0.1135 -0.1810 -0.0529 -0.1115 1435 -646 162 6.1
Si9 -0.1670 -0.2382 -0.1035 -0.1645 -0.2389 -0.1034 -35 -573 140 0.2
Cl10 -0.3253 -0.3322 -0.1990 -0.3221 -0.3260 -0.2010 286 201 151 0.9
C11 -0.0774 0.0400 0.0946 -0.0721 0.0363 0.0972 2082 -623 -819 5.6
C12 0.0406 0.0872 0.1566 0.0358 0.0909 0.1652 -5873 -602 3924 29.9
H13 0.2603 0.1133 -0.0953 0.2539 0.1177 -0.0933 -612 -103 529 2.3
H14 0.0599 0.0171 -0.2105 0.0600 0.0196 -0.2141 88 -401 -2236 3.5
H15 -0.2817 -0.0287 -0.0659 -0.2759 -0.0242 -0.0660 -467 389 298 -0.5
H16 -0.1894 -0.0184 -0.2161 -0.1838 -0.0227 -0.2162 -209 -10 -384 -0.5
H17 -0.0406 -0.2845 -0.1684 -0.0401 -0.2815 -0.1693 -341 232 128 0.2
H18 -0.1680 -0.2873 0.0396 -0.1663 -0.2837 0.0367 -10 375 -607 1.5
H19 -0.1610 0.0104 0.1548 -0.1632 0.0141 0.1513 -337 182 25 0.7
H20 0.0335 0.1119 0.2625 0.0315 0.1120 0.2708 37 -152 -135 -0.6

Sum of the work: 182.1 kJ/mol. Energy above the relaxed shape: 170.1 kJ/mol

C=C/C=C(/F)C(=O)OC(F)(F)F

atom x y z x0 y0 z0 Fx Fy Fz work
C1 -0.3207 0.0940 0.0600 -0.3317 0.0962 0.0445 -2899 -4717 -6592 61.8
C2 -0.1970 0.0678 0.0229 -0.2010 0.0676 0.0381 -2723 1042 2277 22.6
C3 -0.1595 -0.0329 -0.0612 -0.1499 -0.0254 -0.0603 5966 191 -797 29.0
C4 -0.0214 -0.0472 -0.0800 -0.0224 -0.0629 -0.0779 -714 -4300 -3232 30.7
F5 0.0127 -0.1679 -0.1727 0.0069 -0.1509 -0.1746 -779 3202 2184 27.4
C6 0.0996 -0.0001 0.0058 0.0940 -0.0165 0.0002 3217 -20450 -28249 237.8
O7 0.0745 0.0532 0.0842 0.0915 0.0620 0.0901 -5514 20097 28855 126.7
O8 0.2101 -0.0845 -0.0330 0.2082 -0.0776 -0.0459 -1652 -47 -1283 9.7
C9 0.3201 -0.0563 0.0189 0.3270 -0.0447 0.0146 5977 4281 4767 35.2
F10 0.3318 -0.0785 0.1563 0.3273 -0.0759 0.1429 -815 -1145 -1428 9.9
F11 0.4287 -0.1041 -0.0372 0.4206 -0.1149 -0.0464 -912 -829 -433 10.2
F12 0.3530 0.0871 0.0287 0.3549 0.0837 0.0016 -1385 -1644 -1328 19.5
H13 -0.3784 0.1523 0.1110 -0.3699 0.1654 0.1181 -1532 3919 4038 33.5
H14 -0.4089 0.0472 -0.0090 -0.4028 0.0511 -0.0234 2031 350 1089 -1.0
H15 -0.1412 0.1081 0.0966 -0.1311 0.1133 0.1064 3119 1253 1302 25.4
H16 -0.2235 -0.0881 -0.1191 -0.2214 -0.0706 -0.1281 -1385 -1205 -1172 -6.7

Sum of the work: 671.7 kJ/mol. Energy above the relaxed shape: 680.1 kJ/mol

CC[C@H](c1ccccc1)C(C)(C)C

atom x y z x0 y0 z0 Fx Fy Fz work
C1 -0.0791 -0.2244 -0.1769 -0.0797 -0.2228 -0.1721 610 1346 3484 9.3
C2 -0.0363 -0.0764 -0.1770 -0.0403 -0.0758 -0.1773 -1303 62 -893 2.8
C3 0.0437 -0.0312 -0.0580 0.0404 -0.0327 -0.0543 -2631 -398 1907 8.2
C4 -0.0424 -0.0514 0.0739 -0.0397 -0.0520 0.0728 1568 99 -1736 3.0
C5 -0.1705 -0.0036 0.0869 -0.1697 -0.0028 0.0871 -849 811 -1039 -0.1
C6 -0.2404 -0.0213 0.2032 -0.2408 -0.0211 0.2052 -1442 -286 1780 2.0
C7 -0.1855 -0.0915 0.3117 -0.1837 -0.0900 0.3116 876 100 -777 0.9
C8 -0.0554 -0.1413 0.2955 -0.0549 -0.1407 0.2985 -98 -283 1400 2.0
C9 0.0156 -0.1195 0.1793 0.0158 -0.1217 0.1803 325 -403 -37 0.5
C10 0.1013 0.1061 -0.0649 0.1036 0.1093 -0.0661 1685 1908 -1060 5.6
C11 0.0010 0.2200 -0.0905 -0.0006 0.2187 -0.0883 -1100 -928 1200 2.8
C12 0.2031 0.1095 -0.1855 0.2026 0.1112 -0.1828 658 823 2144 3.4
C13 0.1827 0.1420 0.0642 0.1811 0.1408 0.0618 -1260 107 -927 2.1
H14 0.0086 -0.2852 -0.1664 0.0087 -0.2862 -0.1638 385 -542 -153 0.1
H15 -0.1362 -0.2514 -0.2572 -0.1338 -0.2521 -0.2619 -1137 -553 -2193 4.0
H16 -0.1420 -0.2432 -0.0861 -0.1435 -0.2436 -0.0862 505 66 -629 -0.4
H17 -0.1268 -0.0139 -0.1866 -0.1301 -0.0144 -0.1867 238 -198 62 -0.3
H18 0.0184 -0.0583 -0.2681 0.0186 -0.0580 -0.2673 345 95 -332 -0.1
H19 0.1224 -0.0993 -0.0476 0.1258 -0.1011 -0.0472 1465 -1004 229 3.4
H20 -0.2222 0.0509 0.0061 -0.2168 0.0497 0.0051 529 -383 347 1.5
H21 -0.3437 0.0165 0.2150 -0.3411 0.0182 0.2137 717 -133 -273 1.0
H22 -0.2360 -0.1052 0.4059 -0.2392 -0.1045 0.4032 -225 22 -77 0.5
H23 -0.0068 -0.1951 0.3792 -0.0096 -0.1953 0.3801 -374 314 -572 0.2
H24 0.1166 -0.1596 0.1690 0.1160 -0.1617 0.1709 -275 161 43 0.0
H25 0.0509 0.3141 -0.0971 0.0496 0.3151 -0.0989 483 576 -213 0.2
H26 -0.0673 0.2284 -0.0022 -0.0693 0.2264 -0.0041 344 -40 -679 0.3
H27 -0.0609 0.2049 -0.1794 -0.0586 0.2017 -0.1791 179 -5 71 0.2
H28 0.2780 0.0317 -0.1711 0.2757 0.0307 -0.1732 -33 -140 -206 0.3
H29 0.2576 0.2060 -0.1807 0.2568 0.2059 -0.1836 -289 -431 -125 0.3
H30 0.1574 0.1024 -0.2801 0.1530 0.1011 -0.2792 -565 -214 -1047 0.9
H31 0.2576 0.0687 0.0821 0.2566 0.0645 0.0817 579 -727 292 1.2
H32 0.1147 0.1488 0.1485 0.1152 0.1463 0.1484 67 -85 189 0.1
H33 0.2326 0.2374 0.0535 0.2321 0.2368 0.0518 24 261 -178 0.1

Sum of the work: 55.9 kJ/mol. Energy above the relaxed shape: 56.0 kJ/mol

CC#C/C=C/N(C)CB(O)O

atom x y z x0 y0 z0 Fx Fy Fz work
C1 -0.4539 0.0257 0.1728 -0.4557 0.0240 0.1715 925 -418 -1362 0.4
C2 -0.3050 0.0289 0.1030 -0.3229 0.0347 0.1119 -36793 -8324 17063 381.1
C3 -0.2178 0.0573 0.0627 -0.2129 0.0434 0.0622 33572 7160 -15749 36.4
C4 -0.0850 0.0465 0.0038 -0.0828 0.0565 0.0063 -5298 13655 7879 72.3
C5 -0.0301 -0.0344 -0.0612 -0.0284 -0.0413 -0.0704 6079 -13070 -9256 92.8
N6 0.0911 -0.0452 -0.1329 0.0913 -0.0379 -0.1360 -174 2301 -79 8.5
C7 0.1459 -0.1711 -0.1758 0.1539 -0.1644 -0.1683 1205 924 4420 24.5
C8 0.1901 0.0584 -0.1180 0.1841 0.0714 -0.1099 -2348 4807 2281 47.5
B9 0.2664 0.0827 0.0409 0.2564 0.0652 0.0319 -1814 -4602 -2513 60.6
O10 0.3945 0.1310 0.0459 0.3786 0.1239 0.0430 -2201 -26 -131 17.8
O11 0.2157 -0.0214 0.1375 0.2025 0.0038 0.1405 -2554 2873 -1119 51.4
H12 -0.4495 -0.0331 0.2689 -0.4525 -0.0323 0.2647 -98 515 -1193 2.9
H13 -0.5302 -0.0186 0.0987 -0.5247 -0.0261 0.1039 1370 244 1195 6.0
H14 -0.5004 0.1271 0.1956 -0.4960 0.1229 0.1933 1320 -976 -311 5.3
H15 -0.0364 0.1490 0.0129 -0.0300 0.1492 0.0242 -29 -1151 -25 -0.3
H16 -0.0790 -0.1318 -0.0860 -0.0847 -0.1326 -0.0855 -165 649 590 0.4
H17 0.2113 -0.1988 -0.0901 0.2142 -0.2033 -0.0853 -314 -735 -187 0.7
H18 0.2146 -0.1765 -0.2513 0.2187 -0.1518 -0.2549 1152 1023 -2504 19.5
H19 0.0761 -0.2434 -0.1897 0.0773 -0.2376 -0.1927 -2201 -1891 -297 -6.4
H20 0.2601 0.0586 -0.1958 0.2593 0.0710 -0.1890 1185 -366 -942 -5.9
H21 0.1300 0.1722 -0.1441 0.1306 0.1662 -0.1206 1470 -2873 688 17.1
H22 0.4046 0.1114 0.1371 0.4120 0.1189 0.1329 1504 8 1769 1.9
H23 0.1058 -0.0258 0.1350 0.1113 -0.0237 0.1264 4209 274 -216 12.8

Sum of the work: 847.3 kJ/mol. Energy above the relaxed shape: 819.4 kJ/mol